# Reaction energies (calculated, isolated molecules, 298.15 K, ±0.7 kcal/mol)

| reaction | type | reaction enthalpy (kcal/mol) | Gibbs energy of reaction (kcal/mol) |
| --- | --- | --- | --- |
| N#CCC(=O)CC(O)CC#N + hydrogen cyanide (C#N) = N#CCC(O)CC(O)(C#N)CC#N | addition of hydrogen cyanide to the carbonyl group | -11.3 | 0.4 |
| N#CCC(=O)CC(O)CC#N = N#CC=CCC(=O)CC#N + water (O) | loss of water | 12.4 | 0.7 |
| N#CCC(=O)CC(O)CC#N + hydroxylamine (NO) = N#CCC(CC(O)CC#N)=NO + water (O) | oxime formation | -11.1 | -9.5 |
| N#CCC(=O)CC(O)CC#N = N#CCC=CC(=O)CC#N + water (O) | loss of water | 13.1 | 1.4 |
| C=CC1=CC(c2ccc(C)cc2)C1 + hydrogen bromide (Br) = C=CC1(Br)CC(c2ccc(C)cc2)C1 | addition of hydrogen bromide to the C=C bond | -16.5 | -5.3 |
| C=CC1=CC(c2ccc(C)cc2)C1 + nitric acid (O[N+](=O)[O-]) = C=CC1=CC(c2ccc(C)c([N+](=O)[O-])c2)C1 + water (O) | nitration of the aromatic ring with nitric acid | -29.3 | -26.9 |
| C=CC1=CC(c2ccc(C)cc2)C1 + chlorine (ClCl) = C=CC1=CC(Cl)(c2ccc(C)cc2)C1 + hydrogen chloride (Cl) | chlorination of a saturated carbon | -30.8 | -30.1 |
| C=CC1=CC(c2ccc(C)cc2)C1 + hydrogen ([H][H]) = CCC1=CC(c2ccc(C)cc2)C1 | hydrogenation of the C=C bond | -26.8 | -18.4 |
| c1cc2ocnc2cn1 + chlorine (ClCl) = Clc1cc2ocnc2cn1 + hydrogen chloride (Cl) | chlorination of the aromatic ring | -29.6 | -29.1 |
| c1cc2ocnc2cn1 + nitric acid (O[N+](=O)[O-]) = O=[N+]([O-])c1nc2cnccc2o1 + water (O) | nitration of the aromatic ring with nitric acid | -17.5 | -16.4 |
| c1cc2ocnc2cn1 + nitric acid (O[N+](=O)[O-]) = O=[N+]([O-])c1cncc2ncoc12 + water (O) | nitration of the aromatic ring with nitric acid | -23.5 | -22.3 |
| c1cc2ocnc2cn1 + chlorine (ClCl) = Clc1nccc2ocnc12 + hydrogen chloride (Cl) | chlorination of the aromatic ring | -29.5 | -29.0 |
| CC(C)c1csc(S(C)(=O)=O)n1 + methane (C) = ethane (CC) + CCc1csc(S(C)(=O)=O)n1 | exchange of groups with methane | 4.4 | 3.2 |
| CC(C)c1csc(S(C)(=O)=O)n1 + chlorine (ClCl) = CC(CCl)c1csc(S(C)(=O)=O)n1 + hydrogen chloride (Cl) | chlorination of a saturated carbon | -28.9 | -28.1 |
| CC(C)c1csc(S(C)(=O)=O)n1 + chlorine (ClCl) = CC(C)c1nc(S(C)(=O)=O)sc1Cl + hydrogen chloride (Cl) | chlorination of the aromatic ring | -23.4 | -23.0 |
| CC(C)c1csc(S(C)(=O)=O)n1 + nitric acid (O[N+](=O)[O-]) = CC(C)c1nc(S(C)(=O)=O)sc1[N+](=O)[O-] + water (O) | nitration of the aromatic ring with nitric acid | -22.0 | -20.3 |
| CC(=O)NCc1nncc2c(C)c(C)ccc12 + nitric acid (O[N+](=O)[O-]) = CC(=O)NCc1nncc2c(C)c(C)c([N+](=O)[O-])cc12 + water (O) | nitration of the aromatic ring with nitric acid | -24.3 | -22.6 |
| CC(=O)NCc1nncc2c(C)c(C)ccc12 + chlorine (ClCl) = CC(=O)NCc1nncc2c(C)c(CCl)ccc12 + hydrogen chloride (Cl) | chlorination of a saturated carbon | -26.3 | -25.6 |
| CC(=O)NCc1nncc2c(C)c(C)ccc12 + methane (C) = N-methylacetamide (CNC(C)=O) + Cc1ccc2c(C)nncc2c1C | exchange of groups with methane | 6.0 | 2.6 |
| CC(=O)NCc1nncc2c(C)c(C)ccc12 + methane (C) = ethane (CC) + Cc1ccc2c(CNC=O)nncc2c1C | exchange of groups with methane | 8.9 | 8.6 |
| CC(=O)c1ccccc1C(=O)O = acetophenone (CC(=O)c1ccccc1) + carbon dioxide (O=C=O) | loss of carbon dioxide | -9.5 | -20.1 |
| CC(=O)c1ccccc1C(=O)O + chlorine (ClCl) = CC(=O)c1cccc(Cl)c1C(=O)O + hydrogen chloride (Cl) | chlorination of the aromatic ring | -26.0 | -25.0 |
| CC(=O)c1ccccc1C(=O)O + water (O) = CC(O)(O)c1ccccc1C(=O)O | hydration of the carbonyl group | -5.5 | 7.5 |
| CC(=O)c1ccccc1C(=O)O + chlorine (ClCl) = O=C(O)c1ccccc1C(=O)CCl + hydrogen chloride (Cl) | chlorination of a saturated carbon | -26.0 | -24.8 |